## Calculated electron affinities of radicals (gas phase, 298.15 K, from a machine-learned potential, ±0.6 kcal/mol)

radical,anion,electron affinity (kcal/mol)
O=Cc1cccc(C(=O)[CH]C2CC2)c1,O=Cc1cccc(C(=O)[CH-]C2CC2)c1,50.3
O=Cc1cccc(C(=O)[CH]F)c1,O=Cc1cccc(C(=O)[CH-]F)c1,54.6
O=C(O)c1cccc(C(=O)[CH]c2ccccc2)c1,O=C(O)c1cccc(C(=O)[CH-]c2ccccc2)c1,56.8
[O]Cc1cccc(C(=O)CC=O)c1,O=CCC(=O)c1cccc(C[O-])c1,60.4
[O]c1cccc(C(=O)CC=O)c1,O=CCC(=O)c1cccc([O-])c1,66.4
O=C[CH]C(=O)c1cccc(O)c1,O=C[CH-]C(=O)c1cccc(O)c1,68.8
O=C[CH]C(=O)c1cccc(C2CC2)c1,O=C[CH-]C(=O)c1cccc(C2CC2)c1,69.4
O=C[CH]C(=O)c1cccc(Cc2ccccc2)c1,O=C[CH-]C(=O)c1cccc(Cc2ccccc2)c1,70.4
O=C[CH]C(=O)c1cccc(CO)c1,O=C[CH-]C(=O)c1cccc(CO)c1,72.7
O=C[CH]C(=O)c1cccc(Cl)c1,O=C[CH-]C(=O)c1cccc(Cl)c1,73.9
O=C[CH]C(=O)c1cccc(C(=O)O)c1,O=C[CH-]C(=O)c1cccc(C(=O)O)c1,74.4
O=C[CH]C(=O)c1cccc(C(F)(F)F)c1,O=C[CH-]C(=O)c1cccc(C(F)(F)F)c1,75.9
O=C[CH]C(=O)c1cccc(C=O)c1,O=C[CH-]C(=O)c1cccc(C=O)c1,76.3
O=C[CH]C(=O)c1cccc([N+](=O)[O-])c1,O=C[CH-]C(=O)c1cccc([N+](=O)[O-])c1,78.4
[O]C(=O)c1cccc(C(=O)Cc2ccccc2)c1,O=C([O-])c1cccc(C(=O)Cc2ccccc2)c1,90.3
[O]C(=O)c1cccc(C(=O)CC=O)c1,O=CCC(=O)c1cccc(C(=O)[O-])c1,93.8